**Conformers (calculated, isolated molecules, atoms numbered as in the SMILES, hydrogens last, from a machine-learned potential, ±0.4 kJ/mol)**

**CC(C)(C)C(C(=O)O)C(=O)O**

conformer: shape | energy above the lowest (kJ/mol)
1: C1-C2-C5-C6 167°; C2-C5-C6-O7 80°; C5-C6-O8-H22 179°; C2-C5-C9-O10 85°; C5-C9-O11-H23 -6°; hydrogen bond O11-H···O7 1.81 Å | 0.00
2: C1-C2-C5-C6 55°; C2-C5-C6-O7 75°; C5-C6-O8-H22 179°; C2-C5-C9-O10 0°; C5-C9-O11-H23 179° | 5.63
3: C1-C2-C5-C6 44°; C2-C5-C6-O7 -126°; C5-C6-O8-H22 178°; C2-C5-C9-O10 -93°; C5-C9-O11-H23 -179° | 12.45

**CN(C)C(C(=O)O)C(=O)O**

1: C1-N2-C4-C5 49°; N2-C4-C5-O6 29°; C4-C5-O7-H18 8°; N2-C4-C8-O9 162°; C4-C8-O10-H19 5°; hydrogen bond O7-H···O9 1.72 Å; hydrogen bond O10-H···N2 1.86 Å | 0.00
2: C1-N2-C4-C5 58°; N2-C4-C5-O6 -31°; C4-C5-O7-H18 176°; N2-C4-C8-O9 150°; C4-C8-O10-H19 8°; hydrogen bond O10-H···N2 1.99 Å | 15.73
3: C1-N2-C4-C5 -78°; N2-C4-C5-O6 164°; C4-C5-O7-H18 3°; N2-C4-C8-O9 92°; C4-C8-O10-H19 179°; hydrogen bond O7-H···N2 1.95 Å | 18.61
4: C1-N2-C4-C5 -175°; N2-C4-C5-O6 -41°; C4-C5-O7-H18 175°; N2-C4-C8-O9 -148°; C4-C8-O10-H19 -4°; hydrogen bond O10-H···N2 2.05 Å | 19.13
5: C1-N2-C4-C5 51°; N2-C4-C5-O6 76°; C4-C5-O7-H18 -7°; N2-C4-C8-O9 96°; C4-C8-O10-H19 177°; hydrogen bond O7-H···O9 1.78 Å | 21.78

**COC(=O)C(C(=O)O)C(=O)O**

1: C1-O2-C3-O4 -5°; O2-C3-C5-C6 158°; C3-C5-C6-O7 -174°; C5-C6-O8-H16 4°; C3-C5-C9-O10 5°; hydrogen bond O8-H···O4 1.71 Å; hydrogen bond O11-H···O7 1.85 Å | 0.00
2: C1-O2-C3-O4 2°; O2-C3-C5-C6 46°; C3-C5-C6-O7 53°; C5-C6-O8-H16 -177°; C3-C5-C9-O10 -166°; hydrogen bond O11-H···O4 1.73 Å | 9.18
3: C1-O2-C3-O4 -3°; O2-C3-C5-C6 63°; C3-C5-C6-O7 -146°; C5-C6-O8-H16 178°; C3-C5-C9-O10 -34°; hydrogen bond O11-H···O7 1.75 Å | 10.04
4: C1-O2-C3-O4 3°; O2-C3-C5-C6 90°; C3-C5-C6-O7 -17°; C5-C6-O8-H16 177°; C3-C5-C9-O10 111° | 10.55

**COCC(C(=O)O)C(=O)O**

1: C1-O2-C3-C4 -178°; O2-C3-C4-C5 61°; C3-C4-C5-O6 147°; C4-C5-O7-H17 2°; C3-C4-C8-O9 32°; hydrogen bond O7-H···O2 1.70 Å; hydrogen bond O10-H···O6 1.68 Å | 0.00
2: C1-O2-C3-C4 -175°; O2-C3-C4-C5 72°; C3-C4-C5-O6 58°; C4-C5-O7-H17 2°; C3-C4-C8-O9 120°; hydrogen bond O7-H···O9 1.74 Å | 4.86
3: C1-O2-C3-C4 -86°; O2-C3-C4-C5 -59°; C3-C4-C5-O6 -147°; C4-C5-O7-H17 -3°; C3-C4-C8-O9 -36°; hydrogen bond O7-H···O2 1.71 Å; hydrogen bond O10-H···O6 1.68 Å | 4.96
4: C1-O2-C3-C4 -170°; O2-C3-C4-C5 -49°; C3-C4-C5-O6 -171°; C4-C5-O7-H17 13°; C3-C4-C8-O9 12°; hydrogen bond O7-H···O2 1.72 Å; hydrogen bond O10-H···O6 1.84 Å | 8.54
5: C1-O2-C3-C4 -77°; O2-C3-C4-C5 90°; C3-C4-C5-O6 11°; C4-C5-O7-H17 7°; C3-C4-C8-O9 -173°; hydrogen bond O7-H···O9 1.80 Å; hydrogen bond O10-H···O2 1.69 Å | 9.21

**COc1ccc(C(C(=O)O)C(=O)O)cc1**

1: C1-O2-C3-C4 0°; C5-C6-C7-C8 118°; C6-C7-C8-O9 91°; C7-C8-O10-H22 176°; C6-C7-C11-O12 83°; hydrogen bond O13-H···O9 1.78 Å | 0.00
2: C1-O2-C3-C4 179°; C5-C6-C7-C8 106°; C6-C7-C8-O9 93°; C7-C8-O10-H22 176°; C6-C7-C11-O12 83°; hydrogen bond O13-H···O9 1.77 Å | 0.46
3: C1-O2-C3-C4 180°; C5-C6-C7-C8 121°; C6-C7-C8-O9 12°; C7-C8-O10-H22 -177°; C6-C7-C11-O12 -92° | 1.31
4: C1-O2-C3-C4 -179°; C5-C6-C7-C8 -61°; C6-C7-C8-O9 90°; C7-C8-O10-H22 176°; C6-C7-C11-O12 -11° | 1.55

**C[S@@](=O)C(C(=O)O)C(=O)O**

1: C1-S2-C4-C5 65°; S2-C4-C5-O6 25°; C4-C5-O7-H15 9°; S2-C4-C8-O9 153°; C4-C8-O10-H16 5°; hydrogen bond O7-H···O9 1.68 Å; hydrogen bond O10-H···O3 1.58 Å | 0.00
2: C1-S2-C4-C5 82°; S2-C4-C5-O6 -28°; C4-C5-O7-H15 -8°; S2-C4-C8-O9 -153°; C4-C8-O10-H16 -7°; hydrogen bond O7-H···O9 1.67 Å; hydrogen bond O10-H···O3 1.60 Å | 5.53
3: C1-S2-C4-C5 74°; S2-C4-C5-O6 -31°; C4-C5-O7-H15 177°; S2-C4-C8-O9 133°; C4-C8-O10-H16 11°; hydrogen bond O10-H···O3 1.72 Å | 9.95
4: C1-S2-C4-C5 177°; S2-C4-C5-O6 -63°; C4-C5-O7-H15 -179°; S2-C4-C8-O9 140°; C4-C8-O10-H16 5°; hydrogen bond O10-H···O3 1.74 Å | 20.29
5: C1-S2-C4-C5 -171°; S2-C4-C5-O6 -134°; C4-C5-O7-H15 -10°; S2-C4-C8-O9 25°; C4-C8-O10-H16 -176°; hydrogen bond O7-H···O3 1.77 Å | 21.22